Computed enthalpies of homolysis (gas phase, 298.15 K, machine-learned potential, ±2 kJ/mol)

Clc1nccc(Br)n1:

{"bond": "C-H", "radicals_formed": "Clc1nc[c]c(Br)n1 + [H] (hydrogen atom)", "enthalpy_of_homolysis_kj_per_mol": 488}
{"bond": "C-H", "radicals_formed": "Clc1n[c]cc(Br)n1 + [H] (hydrogen atom)", "enthalpy_of_homolysis_kj_per_mol": 452}
{"bond": "C-Cl", "radicals_formed": "[Cl] (chlorine atom) + Brc1ccn[c]n1", "enthalpy_of_homolysis_kj_per_mol": 391}
{"bond": "C-Br", "radicals_formed": "Clc1n[c]ccn1 + [Br] (bromine atom)", "enthalpy_of_homolysis_kj_per_mol": 321}

CC(CCCl)C(N)=O:

{"bond": "N-H", "radicals_formed": "CC(CCCl)C([NH])=O + [H] (hydrogen atom)", "enthalpy_of_homolysis_kj_per_mol": 473}
{"bond": "C-H", "radicals_formed": "[CH2]C(CCCl)C(N)=O + [H] (hydrogen atom)", "enthalpy_of_homolysis_kj_per_mol": 428}
{"bond": "C-N", "radicals_formed": "CC([C]=O)CCCl + [NH2] (amino radical)", "enthalpy_of_homolysis_kj_per_mol": 418}
{"bond": "C-H", "radicals_formed": "CC([CH]CCl)C(N)=O + [H] (hydrogen atom)", "enthalpy_of_homolysis_kj_per_mol": 413}
{"bond": "C-H", "radicals_formed": "CC(C[CH]Cl)C(N)=O + [H] (hydrogen atom)", "enthalpy_of_homolysis_kj_per_mol": 410}
{"bond": "C-H", "radicals_formed": "C[C](CCCl)C(N)=O + [H] (hydrogen atom)", "enthalpy_of_homolysis_kj_per_mol": 391}
{"bond": "C-C", "radicals_formed": "[CH2]C(C)C(N)=O + [CH2]Cl", "enthalpy_of_homolysis_kj_per_mol": 381}
{"bond": "C-C", "radicals_formed": "C[CH]CCCl + N[C]=O", "enthalpy_of_homolysis_kj_per_mol": 366}
{"bond": "C-Cl", "radicals_formed": "[CH2]CC(C)C(N)=O + [Cl] (chlorine atom)", "enthalpy_of_homolysis_kj_per_mol": 363}
{"bond": "C-C", "radicals_formed": "[CH3] (methyl radical) + NC(=O)[CH]CCCl", "enthalpy_of_homolysis_kj_per_mol": 355}
{"bond": "C-C", "radicals_formed": "C[CH]C(N)=O + [CH2]CCl", "enthalpy_of_homolysis_kj_per_mol": 351}

C=CCC(=O)Nc1cccc(Cl)c1:

{"bond": "C-H", "radicals_formed": "C=CCC(=O)Nc1cc[c]c(Cl)c1 + [H] (hydrogen atom)", "enthalpy_of_homolysis_kj_per_mol": 482}
{"bond": "C-H", "radicals_formed": "C=CCC(=O)Nc1[c]c(Cl)ccc1 + [H] (hydrogen atom)", "enthalpy_of_homolysis_kj_per_mol": 481}
{"bond": "C-H", "radicals_formed": "C=CCC(=O)Nc1[c]ccc(Cl)c1 + [H] (hydrogen atom)", "enthalpy_of_homolysis_kj_per_mol": 476}
{"bond": "C-H", "radicals_formed": "C=CCC(=O)Nc1c[c]cc(Cl)c1 + [H] (hydrogen atom)", "enthalpy_of_homolysis_kj_per_mol": 472}
{"bond": "C-N", "radicals_formed": "C=CCC([NH])=O + Clc1c[c]ccc1", "enthalpy_of_homolysis_kj_per_mol": 468}
{"bond": "C-H", "radicals_formed": "[CH]=CCC(=O)Nc1cccc(Cl)c1 + [H] (hydrogen atom)", "enthalpy_of_homolysis_kj_per_mol": 466}
{"bond": "C-H", "radicals_formed": "C=[C]CC(=O)Nc1cccc(Cl)c1 + [H] (hydrogen atom)", "enthalpy_of_homolysis_kj_per_mol": 453}
{"bond": "N-H", "radicals_formed": "C=CCC(=O)[N]c1cccc(Cl)c1 + [H] (hydrogen atom)", "enthalpy_of_homolysis_kj_per_mol": 411}
{"bond": "C-C", "radicals_formed": "[CH]=C (vinyl radical) + [CH2]C(=O)Nc1cccc(Cl)c1", "enthalpy_of_homolysis_kj_per_mol": 407}
{"bond": "C-Cl", "radicals_formed": "C=CCC(=O)Nc1c[c]ccc1 + [Cl] (chlorine atom)", "enthalpy_of_homolysis_kj_per_mol": 405}
{"bond": "C-N", "radicals_formed": "C=CC[C]=O + [NH]c1cccc(Cl)c1", "enthalpy_of_homolysis_kj_per_mol": 355}
{"bond": "C-H", "radicals_formed": "C=C[CH]C(=O)Nc1cccc(Cl)c1 + [H] (hydrogen atom)", "enthalpy_of_homolysis_kj_per_mol": 345}
{"bond": "C-C", "radicals_formed": "[CH2]C=C (allyl radical) + O=[C]Nc1cccc(Cl)c1", "enthalpy_of_homolysis_kj_per_mol": 309}

OCc1cocc1O:

{"bond": "C-H", "radicals_formed": "OCc1co[c]c1O + [H] (hydrogen atom)", "enthalpy_of_homolysis_kj_per_mol": 508}
{"bond": "C-H", "radicals_formed": "OCc1[c]occ1O + [H] (hydrogen atom)", "enthalpy_of_homolysis_kj_per_mol": 498}
{"bond": "C-O", "radicals_formed": "OCc1[c]coc1 + [OH] (hydroxyl radical)", "enthalpy_of_homolysis_kj_per_mol": 485}
{"bond": "C-C", "radicals_formed": "[CH2]O + Oc1[c]coc1", "enthalpy_of_homolysis_kj_per_mol": 458}
{"bond": "O-H", "radicals_formed": "[O]Cc1cocc1O + [H] (hydrogen atom)", "enthalpy_of_homolysis_kj_per_mol": 445}
{"bond": "C-H", "radicals_formed": "O[CH]c1cocc1O + [H] (hydrogen atom)", "enthalpy_of_homolysis_kj_per_mol": 363}
{"bond": "C-O", "radicals_formed": "[OH] (hydroxyl radical) + [CH2]c1cocc1O", "enthalpy_of_homolysis_kj_per_mol": 354}
{"bond": "O-H", "radicals_formed": "[O]c1cocc1CO + [H] (hydrogen atom)", "enthalpy_of_homolysis_kj_per_mol": 342}

NC(=O)c1ccc2ccc(Cl)nc2c1:

{"bond": "C-H", "radicals_formed": "NC(=O)c1ccc2c[c]c(Cl)nc2c1 + [H] (hydrogen atom)", "enthalpy_of_homolysis_kj_per_mol": 480}
{"bond": "C-H", "radicals_formed": "NC(=O)c1[c]c2nc(Cl)ccc2cc1 + [H] (hydrogen atom)", "enthalpy_of_homolysis_kj_per_mol": 474}
{"bond": "C-H", "radicals_formed": "NC(=O)c1c[c]c2ccc(Cl)nc2c1 + [H] (hydrogen atom)", "enthalpy_of_homolysis_kj_per_mol": 474}
{"bond": "C-H", "radicals_formed": "NC(=O)c1ccc2[c]cc(Cl)nc2c1 + [H] (hydrogen atom)", "enthalpy_of_homolysis_kj_per_mol": 473}
{"bond": "C-H", "radicals_formed": "NC(=O)c1[c]cc2ccc(Cl)nc2c1 + [H] (hydrogen atom)", "enthalpy_of_homolysis_kj_per_mol": 471}
{"bond": "N-H", "radicals_formed": "[NH]C(=O)c1ccc2ccc(Cl)nc2c1 + [H] (hydrogen atom)", "enthalpy_of_homolysis_kj_per_mol": 465}
{"bond": "C-C", "radicals_formed": "N[C]=O + Clc1ccc2cc[c]cc2n1", "enthalpy_of_homolysis_kj_per_mol": 422}
{"bond": "C-N", "radicals_formed": "[NH2] (amino radical) + O=[C]c1ccc2ccc(Cl)nc2c1", "enthalpy_of_homolysis_kj_per_mol": 413}
{"bond": "C-Cl", "radicals_formed": "NC(=O)c1ccc2cc[c]nc2c1 + [Cl] (chlorine atom)", "enthalpy_of_homolysis_kj_per_mol": 387}

C#CCCC(N)(C#N)[Si](C)(C)C:

{"bond": "C-H", "radicals_formed": "[C]#CCCC(N)(C#N)[Si](C)(C)C + [H] (hydrogen atom)", "enthalpy_of_homolysis_kj_per_mol": 558}
{"bond": "C-C", "radicals_formed": "[C]#C + [CH2]CC(N)(C#N)[Si](C)(C)C", "enthalpy_of_homolysis_kj_per_mol": 520}
{"bond": "C-C", "radicals_formed": "C#CCC[C](N)[Si](C)(C)C + [C]#N", "enthalpy_of_homolysis_kj_per_mol": 452}
{"bond": "C-H", "radicals_formed": "C#CCCC(N)(C#N)[Si]([CH2])(C)C + [H] (hydrogen atom)", "enthalpy_of_homolysis_kj_per_mol": 423}
{"bond": "C-H", "radicals_formed": "C#CC[CH]C(N)(C#N)[Si](C)(C)C + [H] (hydrogen atom)", "enthalpy_of_homolysis_kj_per_mol": 411}
{"bond": "N-H", "radicals_formed": "C#CCCC([NH])(C#N)[Si](C)(C)C + [H] (hydrogen atom)", "enthalpy_of_homolysis_kj_per_mol": 402}
{"bond": "C-Si", "radicals_formed": "C#CCCC(N)(C#N)[Si](C)C + [CH3] (methyl radical)", "enthalpy_of_homolysis_kj_per_mol": 393}
{"bond": "C-H", "radicals_formed": "C#C[CH]CC(N)(C#N)[Si](C)(C)C + [H] (hydrogen atom)", "enthalpy_of_homolysis_kj_per_mol": 368}
{"bond": "C-C", "radicals_formed": "C#C[CH2] + [CH2]C(N)(C#N)[Si](C)(C)C", "enthalpy_of_homolysis_kj_per_mol": 321}
{"bond": "C-N", "radicals_formed": "C#CCC[C](C#N)[Si](C)(C)C + [NH2] (amino radical)", "enthalpy_of_homolysis_kj_per_mol": 310}
{"bond": "C-Si", "radicals_formed": "C#CCC[C](N)C#N + C[Si](C)C", "enthalpy_of_homolysis_kj_per_mol": 307}
{"bond": "C-C", "radicals_formed": "C#CC[CH2] + C[Si](C)(C)[C](N)C#N", "enthalpy_of_homolysis_kj_per_mol": 293}